# Conformers (computed, isolated molecules, atoms numbered as in the SMILES, hydrogens last, machine-learned potential, ±0.4 kJ/mol)

## Cc1cc(O)cc(O[C@]23CCCC[C@@H]2CCSC3)c1

conformer,shape,ΔE (kJ/mol)
1,C3-C4-O5-H24 0°; C6-C7-O8-C9 -18°; C7-O8-C9-C10 -52°,0.0
2,C3-C4-O5-H24 1°; C6-C7-O8-C9 -15°; C7-O8-C9-C10 -54°,0.2
3,C3-C4-O5-H24 -179°; C6-C7-O8-C9 165°; C7-O8-C9-C10 -53°,0.7
4,C3-C4-O5-H24 179°; C6-C7-O8-C9 -24°; C7-O8-C9-C10 -50°,2.5
5,C3-C4-O5-H24 179°; C6-C7-O8-C9 -21°; C7-O8-C9-C10 -51°,2.7

## Cc1cc(O)cc(SC#N)c1N(C)CS(=O)(=O)CBr

conformer,shape,ΔE (kJ/mol)
1,C3-C4-O5-H24 0°; C6-C7-S8-C9 0°; C7-C11-N12-C13 -93°; C11-N12-C14-S15 -136°; N12-C14-S15-O16 177°,0.0
2,C3-C4-O5-H24 0°; C6-C7-S8-C9 -136°; C7-C11-N12-C13 -123°; C11-N12-C14-S15 85°; N12-C14-S15-O16 175°,4.9
3,C3-C4-O5-H24 179°; C6-C7-S8-C9 96°; C7-C11-N12-C13 94°; C11-N12-C14-S15 136°; N12-C14-S15-O16 -168°,10.4
4,C3-C4-O5-H24 180°; C6-C7-S8-C9 -100°; C7-C11-N12-C13 -105°; C11-N12-C14-S15 -93°; N12-C14-S15-O16 54°,13.7
5,C3-C4-O5-H24 0°; C6-C7-S8-C9 86°; C7-C11-N12-C13 84°; C11-N12-C14-S15 -135°; N12-C14-S15-O16 -56°,15.6

## Cc1cc(O)ncc1[C@H](C)CC(=O)O

conformer,shape,ΔE (kJ/mol)
1,C3-C4-O5-H19 -180°; C7-C8-C9-C10 64°; C8-C9-C11-C12 -64°; C9-C11-C12-O13 -26°; C11-C12-O14-H27 178°,0.0
2,C3-C4-O5-H19 180°; C7-C8-C9-C10 59°; C8-C9-C11-C12 -166°; C9-C11-C12-O13 18°; C11-C12-O14-H27 -178°,4.7
3,C3-C4-O5-H19 -180°; C7-C8-C9-C10 68°; C8-C9-C11-C12 -55°; C9-C11-C12-O13 134°; C11-C12-O14-H27 -179°,5.3
4,C3-C4-O5-H19 180°; C7-C8-C9-C10 34°; C8-C9-C11-C12 -174°; C9-C11-C12-O13 -117°; C11-C12-O14-H27 -179°,6.0
5,C3-C4-O5-H19 180°; C7-C8-C9-C10 35°; C8-C9-C11-C12 61°; C9-C11-C12-O13 32°; C11-C12-O14-H27 -178°,9.9

## Cc1cc(OB(O)O)ccc1F

conformer,shape,ΔE (kJ/mol)
1,C3-C4-O5-B6 -126°; C4-O5-B6-O7 0°; O5-B6-O7-H17 178°; O5-B6-O8-H18 0°,0.0
2,C3-C4-O5-B6 71°; C4-O5-B6-O7 2°; O5-B6-O7-H17 0°; O5-B6-O8-H18 1°,4.0
3,C3-C4-O5-B6 -63°; C4-O5-B6-O7 180°; O5-B6-O7-H17 180°; O5-B6-O8-H18 -177°,17.6
4,C3-C4-O5-B6 -122°; C4-O5-B6-O7 -178°; O5-B6-O7-H17 -179°; O5-B6-O8-H18 179°,17.7

## Cc1cc(OC(=O)c2n[nH]c3c(CO)cccc23)cc([N+](=O)[O-])c1

conformer,shape,ΔE (kJ/mol)
1,C3-C4-O5-C6 -128°; C4-O5-C6-O7 2°; O5-C6-C8-N9 -2°; C11-C12-C13-O14 -41°; C12-C13-O14-H32 -65°,0.0
2,C3-C4-O5-C6 131°; C4-O5-C6-O7 -2°; O5-C6-C8-N9 0°; C11-C12-C13-O14 -41°; C12-C13-O14-H32 -66°,0.0
3,C3-C4-O5-C6 86°; C4-O5-C6-O7 0°; O5-C6-C8-N9 2°; C11-C12-C13-O14 -41°; C12-C13-O14-H32 -66°,0.5
4,C3-C4-O5-C6 -127°; C4-O5-C6-O7 0°; O5-C6-C8-N9 -2°; C11-C12-C13-O14 -34°; C12-C13-O14-H32 -180°; hydrogen bond N10-H···O14 2.25 Å,3.3
5,C3-C4-O5-C6 -55°; C4-O5-C6-O7 -1°; O5-C6-C8-N9 180°; C11-C12-C13-O14 -41°; C12-C13-O14-H32 -66°,3.9

## Cc1cc(OC(C)C)c(S)cc1[C@](Br)(CC[C@@H](O)C(F)F)[N+](=O)[O-]

conformer,shape,ΔE (kJ/mol)
1,C3-C4-O5-C6 4°; C4-O5-C6-C7 77°; C4-C9-S10-H36 -1°; C11-C12-C13-Br14 45°; C12-C13-C15-C16 -52°,0.0
2,C3-C4-O5-C6 -5°; C4-O5-C6-C7 -76°; C4-C9-S10-H36 -1°; C11-C12-C13-Br14 122°; C12-C13-C15-C16 168°,3.9
3,C3-C4-O5-C6 100°; C4-O5-C6-C7 163°; C4-C9-S10-H36 -21°; C11-C12-C13-Br14 107°; C12-C13-C15-C16 -170°,4.1
4,C3-C4-O5-C6 7°; C4-O5-C6-C7 75°; C4-C9-S10-H36 0°; C11-C12-C13-Br14 28°; C12-C13-C15-C16 171°,4.9
5,C3-C4-O5-C6 -8°; C4-O5-C6-C7 -74°; C4-C9-S10-H36 3°; C11-C12-C13-Br14 -128°; C12-C13-C15-C16 177°,10.8